Bond strengths of CC(C)(C)CNc1ccccc1, calculated (gas phase, 298.15 K, ±2 kJ/mol)

bond: radicals formed | bond dissociation enthalpy (kJ/mol)
C-N: [CH2]C(C)(C)C + [NH]c1ccccc1 | 307
C-C: C[C](C)C (tert-butyl radical) + [CH2]Nc1ccccc1 | 326
N-H: CC(C)(C)C[N]c1ccccc1 + [H] (hydrogen atom) | 363
C-C: [CH3] (methyl radical) + C[C](C)CNc1ccccc1 | 364
C-H: CC(C)(C)[CH]Nc1ccccc1 + [H] (hydrogen atom) | 382
C-N: CC(C)(C)C[NH] + [c]1ccccc1 (phenyl radical) | 415
C-H: [CH2]C(C)(C)CNc1ccccc1 + [H] (hydrogen atom) | 424
C-H: CC(C)(C)CNc1[c]cccc1 + [H] (hydrogen atom) | 469
C-H: CC(C)(C)CNc1c[c]ccc1 + [H] (hydrogen atom) | 469
C-H: CC(C)(C)CNc1cc[c]cc1 + [H] (hydrogen atom) | 476